Tautomers, calculated (isolated molecules, 298.15 K, ±0.3 to 1 kcal/mol):

{"tautomer_a": "COc1ncoc1C(O)=CC1CCCC1C(C)c1ncccc1F", "tautomer_b": "COc1ncoc1C(=O)CC1CCCC1C(C)c1ncccc1F", "delta_h_a_to_b_kcal_per_mol": -14.1, "delta_g_a_to_b_kcal_per_mol": -13.5, "b_at_equilibrium": ">99"}
{"tautomer_a": "COc1ncoc1C(=O)CC1CCCC1C(C)=C1NC=CC=C1F", "tautomer_b": "COc1ncoc1C(=O)CC1CCCC1C(C)c1ncccc1F", "delta_h_a_to_b_kcal_per_mol": -23.4, "delta_g_a_to_b_kcal_per_mol": -22.7, "b_at_equilibrium": ">99"}
{"tautomer_a": "COc1ncoc1C(O)=CC1CCCC1C(C)=C1NC=CC=C1F", "tautomer_b": "COc1ncoc1C(=O)CC1CCCC1C(C)c1ncccc1F", "delta_h_a_to_b_kcal_per_mol": -36.1, "delta_g_a_to_b_kcal_per_mol": -34.9, "b_at_equilibrium": ">99"}
{"tautomer_a": "COc1nnc(C(O)=NC2CCSC2)cc1OC(F)(F)F", "tautomer_b": "COc1nnc(C(=O)NC2CCSC2)cc1OC(F)(F)F", "delta_h_a_to_b_kcal_per_mol": -11.9, "delta_g_a_to_b_kcal_per_mol": -12.1, "b_at_equilibrium": ">99"}
{"tautomer_a": "COc1nnc(C(N=C(O)C2(C)CCCS2)OC(F)(F)F)o1", "tautomer_b": "COc1nnc(C(NC(=O)C2(C)CCCS2)OC(F)(F)F)o1", "delta_h_a_to_b_kcal_per_mol": -14.1, "delta_g_a_to_b_kcal_per_mol": -14.3, "b_at_equilibrium": ">99"}
{"tautomer_a": "C=C1N=C(OC)NN1", "tautomer_b": "COc1nnc(C)[nH]1", "delta_h_a_to_b_kcal_per_mol": -24.1, "delta_g_a_to_b_kcal_per_mol": -24.6, "b_at_equilibrium": ">99"}
{"tautomer_a": "C=C1NN=C(OC)N1", "tautomer_b": "COc1nnc(C)[nH]1", "delta_h_a_to_b_kcal_per_mol": -22.1, "delta_g_a_to_b_kcal_per_mol": -22.4, "b_at_equilibrium": ">99"}
{"tautomer_a": "COc1n[nH]c(S)n1", "tautomer_b": "COc1nnc(S)[nH]1", "delta_h_a_to_b_kcal_per_mol": 5.6, "delta_g_a_to_b_kcal_per_mol": 5.4, "b_at_equilibrium": "<1"}
{"tautomer_a": "COc1n[nH]c(=S)[nH]1", "tautomer_b": "COc1nnc(S)[nH]1", "delta_h_a_to_b_kcal_per_mol": 9.6, "delta_g_a_to_b_kcal_per_mol": 8.8, "b_at_equilibrium": "<1"}
{"tautomer_a": "COc1nc(=S)[nH][nH]1", "tautomer_b": "COc1nnc(S)[nH]1", "delta_h_a_to_b_kcal_per_mol": -3.7, "delta_g_a_to_b_kcal_per_mol": -4.8, "b_at_equilibrium": ">99"}
{"tautomer_a": "COc1nc(S)n[nH]1", "tautomer_b": "COc1nnc(S)[nH]1", "delta_h_a_to_b_kcal_per_mol": 7.1, "delta_g_a_to_b_kcal_per_mol": 6.8, "b_at_equilibrium": "<1"}
{"tautomer_a": "COc1ncn[nH]1", "tautomer_b": "COc1nnc[nH]1", "delta_h_a_to_b_kcal_per_mol": 6.5, "delta_g_a_to_b_kcal_per_mol": 6.5, "b_at_equilibrium": "<1"}
{"tautomer_a": "COc1nc[nH]n1", "tautomer_b": "COc1nnc[nH]1", "delta_h_a_to_b_kcal_per_mol": 5.1, "delta_g_a_to_b_kcal_per_mol": 4.9, "b_at_equilibrium": "<1"}
{"tautomer_a": "C=C(O)C1(F)SCC(N(C)C(F)F)C1C#Cn1cnnc1OC", "tautomer_b": "COc1nncn1C#CC1C(N(C)C(F)F)CSC1(F)C(C)=O", "delta_h_a_to_b_kcal_per_mol": -11.6, "delta_g_a_to_b_kcal_per_mol": -12.5, "b_at_equilibrium": ">99"}
{"tautomer_a": "COc1nnoc1C(C)(F)C=CO", "tautomer_b": "COc1nnoc1C(C)(F)CC=O", "delta_h_a_to_b_kcal_per_mol": -10.0, "delta_g_a_to_b_kcal_per_mol": -9.9, "b_at_equilibrium": ">99"}